Calculated positions (Å), relaxed molecules. Atoms in the order of the SMILES, hydrogens last

atom	x (Å)	y (Å)	z (Å)
C1	-0.680	-3.940	-0.054
C2	-0.750	-2.779	0.258
C3	-0.821	-1.395	0.655
O4	-1.914	-0.628	0.159
C5	-0.620	-0.323	-0.336
C6	-0.038	0.967	0.155
O7	-0.223	1.426	1.250
O8	0.733	1.520	-0.787
C9	1.366	2.744	-0.386
H10	-0.624	-4.963	-0.332
H11	-0.561	-1.166	1.681
H12	-0.436	-0.581	-1.369
H13	1.993	2.572	0.484
H14	1.961	3.055	-1.236
H15	0.614	3.490	-0.145

SMILES: C#C[C@@H]1O[C@H]1C(=O)OC

---

atom	x (Å)	y (Å)	z (Å)
C1	-2.787	1.000	0.523
C2	-1.555	0.173	0.293
O3	-1.597	-0.981	-0.066
C4	-0.232	0.884	0.551
N5	0.918	0.220	-0.001
C6	1.554	-0.900	0.713
N7	1.223	-2.226	0.271
C8	1.193	0.488	-1.299
O9	0.597	1.282	-1.995
O10	2.248	-0.233	-1.752
H11	-3.664	0.362	0.558
H12	-2.884	1.709	-0.300
H13	-2.700	1.579	1.443
H14	-0.113	0.969	1.634
H15	-0.294	1.893	0.148
H16	1.258	-0.783	1.753
H17	2.632	-0.772	0.650
H18	0.219	-2.319	0.187
H19	1.620	-2.390	-0.643
H20	2.362	0.047	-2.666

SMILES: CC(=O)CN(CN)C(=O)O

---

atom	x (Å)	y (Å)	z (Å)
C1	-1.008	2.337	1.183
C2	0.262	1.973	1.011
C3	0.759	1.187	-0.167
C4	1.328	-0.148	0.234
C5	2.595	-0.496	0.003
C6	0.391	-1.088	0.937
O7	-0.858	-1.206	0.258
C8	-0.765	-1.741	-0.990
C9	-1.723	-1.541	-1.896
S10	-3.154	-0.564	-1.645
H11	-1.764	2.078	0.452
H12	-1.321	2.904	2.047
H13	1.001	2.241	1.760
H14	-0.069	1.030	-0.862
H15	1.532	1.750	-0.693
H16	3.288	0.187	-0.469
H17	2.971	-1.471	0.284
H18	0.850	-2.073	1.051
H19	0.130	-0.705	1.923
H20	0.105	-2.351	-1.198
H21	-1.648	-2.010	-2.864
H22	-2.903	-0.291	-0.360

SMILES: C=CCC(=C)CO/C=C\S

---

atom	x (Å)	y (Å)	z (Å)
C1	3.328	-3.430	-0.219
C2	2.291	-2.381	0.098
O3	1.101	-2.649	0.161
N4	2.764	-1.124	0.283
C5	1.907	0.020	0.561
C6	1.199	-0.061	1.927
C7	-0.135	0.643	1.700
C8	-0.537	0.157	0.303
C9	-1.688	0.890	-0.329
C10	-1.661	2.276	-0.508
C11	-2.722	2.950	-1.097
C12	-3.821	2.218	-1.512
F13	-4.852	2.865	-2.085
C14	-3.891	0.848	-1.357
C15	-2.816	0.194	-0.762
C16	0.782	0.242	-0.480
H17	4.347	-3.095	-0.036
H18	3.230	-3.706	-1.268
H19	3.123	-4.313	0.378
H20	3.754	-0.979	0.223
H21	2.575	0.881	0.552
H22	1.797	0.378	2.725
H23	1.019	-1.108	2.166
H24	0.000	1.729	1.691
H25	-0.880	0.407	2.457
H26	-0.800	-0.899	0.385
H27	-0.798	2.843	-0.185
H28	-2.709	4.021	-1.236
H29	-4.765	0.312	-1.697
H30	-2.853	-0.880	-0.634
H31	0.826	-0.489	-1.283
H32	0.884	1.234	-0.924

SMILES: CC(=O)N[C@@H]1CC[C@@H](c2ccc(F)cc2)C1